Computed heats of reaction (isolated molecules, 298.15 K, ±3 kJ/mol)

reaction	type	heat of reaction (kJ/mol)
CC(C)(CCN)OCCl + hydrogen chloride, Cl → COC(C)(C)CCN + chlorine, ClCl	reverse of the chlorination of a saturated carbon	129
COC(C)(CCl)CCN + hydrogen chloride, Cl → COC(C)(C)CCN + chlorine, ClCl	reverse of the chlorination of a saturated carbon	113
ethane, CC + COC(C)CCN → COC(C)(C)CCN + methane, C	reverse of the exchange of groups with methane	-23